Bond lengths and angles, computed (isolated molecules, atoms numbered as in the SMILES, hydrogens last)

**CSC[C@H](O)[C@H](O)OC(C)=O**

| bond | length (Å) |
| --- | --- |
| C1-S2 | 1.802 |
| S2-C3 | 1.803 |
| C3-C4 | 1.516 |
| C4-O5 | 1.411 |
| C4-C6 | 1.517 |
| C6-O7 | 1.389 |
| C6-O8 | 1.438 |
| O8-C9 | 1.343 |
| C9-C10 | 1.496 |
| C9=O11 | 1.209 |

| angle | value (degrees) |
| --- | --- |
| C1-S2-C3 | 99.8 |
| S2-C3-C4 | 114.2 |
| C3-C4-O5 | 106.8 |
| C3-C4-C6 | 113.4 |
| O5-C4-C6 | 110.8 |
| C4-C6-O7 | 106.9 |
| C4-C6-O8 | 108.0 |
| O7-C6-O8 | 111.2 |
| C6-O8-C9 | 114.4 |
| O8-C9-C10 | 111.6 |
| O8-C9-O11 | 123.0 |
| C10-C9-O11 | 125.4 |

**CSC[C@H](O)[C@@H](O)OC(C)=O**

| bond | length (Å) |
| --- | --- |
| C1-S2 | 1.802 |
| S2-C3 | 1.805 |
| C3-C4 | 1.522 |
| C4-O5 | 1.408 |
| C4-C6 | 1.515 |
| C6-O7 | 1.385 |
| C6-O8 | 1.438 |
| O8-C9 | 1.342 |
| C9-C10 | 1.496 |
| C9=O11 | 1.209 |

| angle | value (degrees) |
| --- | --- |
| C1-S2-C3 | 100.2 |
| S2-C3-C4 | 112.3 |
| C3-C4-O5 | 112.1 |
| C3-C4-C6 | 112.0 |
| O5-C4-C6 | 107.0 |
| C4-C6-O7 | 108.3 |
| C4-C6-O8 | 107.7 |
| O7-C6-O8 | 111.3 |
| C6-O8-C9 | 114.2 |
| O8-C9-C10 | 111.5 |
| O8-C9-O11 | 123.0 |
| C10-C9-O11 | 125.4 |

**CSC[C@H](O)[C@@H](O)P(C)C**

| bond | length (Å) |
| --- | --- |
| C1-S2 | 1.803 |
| S2-C3 | 1.811 |
| C3-C4 | 1.525 |
| C4-O5 | 1.424 |
| C4-C6 | 1.527 |
| C6-O7 | 1.418 |
| C6-P8 | 1.857 |
| P8-C9 | 1.834 |
| P8-C10 | 1.835 |

| angle | value (degrees) |
| --- | --- |
| C1-S2-C3 | 101.9 |
| S2-C3-C4 | 114.2 |
| C3-C4-O5 | 110.6 |
| C3-C4-C6 | 115.4 |
| O5-C4-C6 | 108.7 |
| C4-C6-O7 | 108.9 |
| C4-C6-P8 | 113.1 |
| O7-C6-P8 | 111.0 |
| C6-P8-C9 | 98.1 |
| C6-P8-C10 | 99.9 |
| C9-P8-C10 | 99.5 |

**CSC[C@H](O)[C@H](O)S**

| bond | length (Å) |
| --- | --- |
| C1-S2 | 1.802 |
| S2-C3 | 1.802 |
| C3-C4 | 1.514 |
| C4-O5 | 1.416 |
| C4-C6 | 1.525 |
| C6-O7 | 1.418 |
| C6-S8 | 1.810 |

| angle | value (degrees) |
| --- | --- |
| C1-S2-C3 | 99.9 |
| S2-C3-C4 | 114.2 |
| C3-C4-O5 | 106.9 |
| C3-C4-C6 | 114.5 |
| O5-C4-C6 | 110.3 |
| C4-C6-O7 | 104.6 |
| C4-C6-S8 | 114.1 |
| O7-C6-S8 | 112.4 |

**CSC[C@H](O)[C@@H](O)S**

| bond | length (Å) |
| --- | --- |
| C1-S2 | 1.803 |
| S2-C3 | 1.806 |
| C3-C4 | 1.518 |
| C4-O5 | 1.415 |
| C4-C6 | 1.522 |
| C6-O7 | 1.414 |
| C6-S8 | 1.811 |

| angle | value (degrees) |
| --- | --- |
| C1-S2-C3 | 101.0 |
| S2-C3-C4 | 116.4 |
| C3-C4-O5 | 108.1 |
| C3-C4-C6 | 114.3 |
| O5-C4-C6 | 109.2 |
| C4-C6-O7 | 105.3 |
| C4-C6-S8 | 113.5 |
| O7-C6-S8 | 112.5 |

**CSC[C@H](O)[C@H](O)c1ccc(C)cc1**

| bond | length (Å) |
| --- | --- |
| C1-S2 | 1.802 |
| S2-C3 | 1.805 |
| C3-C4 | 1.523 |
| C4-O5 | 1.417 |
| C4-C6 | 1.533 |
| C6-O7 | 1.412 |
| C6-C8 | 1.504 |
| C8:C9 | 1.391 |
| C9:C10 | 1.391 |
| C10:C11 | 1.393 |
| C11-C12 | 1.503 |
| C11:C13 | 1.395 |
| C13:C14 | 1.389 |
| C14:C8 | 1.394 |

| angle | value (degrees) |
| --- | --- |
| C1-S2-C3 | 99.9 |
| S2-C3-C4 | 112.8 |
| C3-C4-O5 | 111.3 |
| C3-C4-C6 | 112.3 |
| O5-C4-C6 | 105.4 |
| C4-C6-O7 | 109.8 |
| C4-C6-C8 | 111.6 |
| O7-C6-C8 | 109.9 |
| C6-C8-C9 | 121.6 |
| C6-C8-C14 | 119.6 |
| C9-C8-C14 | 118.8 |
| C8-C9-C10 | 120.3 |
| C9-C10-C11 | 121.3 |
| C10-C11-C12 | 121.0 |